Calculated bond dissociation enthalpies (isolated molecules, 298.15 K, from a machine-learned potential, ±3 kJ/mol):

**CC(=O)C1CCCCC(C(=O)Nc2cccc3ccncc23)CS1**

bond: radicals formed; bond dissociation enthalpy (kJ/mol)
C-C: [CH3] + O=[C]C1CCCCC(C(=O)Nc2cccc3ccncc23)CS1; 358
C-C: C[C]=O + O=C(Nc1cccc2ccncc12)C1CCCC[CH]SC1; 312
C-C: CC(=O)C1CCCC[CH]CS1 + O=[C]Nc1cccc2ccncc12; 353
C-N: CC(=O)C1CCCCC([C]=O)CS1 + [NH]c1cccc2ccncc12; 332
C-N: CC(=O)C1CCCCC(C([NH])=O)CS1 + [c]1cccc2ccncc12; 464
C-H: [CH2]C(=O)C1CCCCC(C(=O)Nc2cccc3ccncc23)CS1 + [H]; 403
C-H: CC(=O)[C]1CCCCC(C(=O)Nc2cccc3ccncc23)CS1 + [H]; 337
C-H: CC(=O)C1[CH]CCCC(C(=O)Nc2cccc3ccncc23)CS1 + [H]; 391
C-H: CC(=O)C1C[CH]CCC(C(=O)Nc2cccc3ccncc23)CS1 + [H]; 403
C-H: CC(=O)C1CC[CH]CC(C(=O)Nc2cccc3ccncc23)CS1 + [H]; 392
C-H: CC(=O)C1CCC[CH]C(C(=O)Nc2cccc3ccncc23)CS1 + [H]; 409
C-H: CC(=O)C1CCCC[C](C(=O)Nc2cccc3ccncc23)CS1 + [H]; 373
N-H: CC(=O)C1CCCCC(C(=O)[N]c2cccc3ccncc23)CS1 + [H]; 384
C-H: CC(=O)C1CCCCC(C(=O)Nc2[c]ccc3ccncc23)CS1 + [H]; 471
C-H: CC(=O)C1CCCCC(C(=O)Nc2c[c]cc3ccncc23)CS1 + [H]; 471
C-H: CC(=O)C1CCCCC(C(=O)Nc2cc[c]c3ccncc23)CS1 + [H]; 477
C-H: CC(=O)C1CCCCC(C(=O)Nc2cccc3[c]cncc23)CS1 + [H]; 475
C-H: CC(=O)C1CCCCC(C(=O)Nc2cccc3c[c]ncc23)CS1 + [H]; 443
C-H: CC(=O)C1CCCCC(C(=O)Nc2cccc3ccn[c]c23)CS1 + [H]; 427
C-H: CC(=O)C1CCCCC(C(=O)Nc2cccc3ccncc23)[CH]S1 + [H]; 394

**CC(=O)C1CCCCC(C(=O)Nc2snnc2Br)C1**

C-C: [CH3] + O=[C]C1CCCCC(C(=O)Nc2snnc2Br)C1; 363
C-C: C[C]=O + O=C(Nc1snnc1Br)C1C[CH]CCCC1; 350
C-C: CC(=O)C1C[CH]CCCC1 + O=[C]Nc1snnc1Br; 392
C-N: CC(=O)C1CCCCC([C]=O)C1 + [NH]c1snnc1Br; 372
C-N: CC(=O)C1CCCCC(C([NH])=O)C1 + Brc1[c]snn1; 516
C-Br: CC(=O)C1CCCCC(C(=O)Nc2[c]nns2)C1 + [Br]; 355
C-H: [CH2]C(=O)C1CCCCC(C(=O)Nc2snnc2Br)C1 + [H]; 413
C-H: CC(=O)[C]1CCCCC(C(=O)Nc2snnc2Br)C1 + [H]; 368
C-H: CC(=O)C1[CH]CCCC(C(=O)Nc2snnc2Br)C1 + [H]; 404
C-H: CC(=O)C1C[CH]CCC(C(=O)Nc2snnc2Br)C1 + [H]; 408
C-H: CC(=O)C1CC[CH]CC(C(=O)Nc2snnc2Br)C1 + [H]; 411
C-H: CC(=O)C1CCC[CH]C(C(=O)Nc2snnc2Br)C1 + [H]; 414
C-H: CC(=O)C1CCCC[C](C(=O)Nc2snnc2Br)C1 + [H]; 375
N-H: CC(=O)C1CCCCC(C(=O)[N]c2snnc2Br)C1 + [H]; 418
C-H: CC(=O)C1[CH]C(C(=O)Nc2snnc2Br)CCCC1 + [H]; 407